## Calculated bond strengths (gas phase, 298.15 K, ±2 kJ/mol)

### CS(=O)CC=[N+]=[N-]

bond: radicals formed; bond dissociation enthalpy (kJ/mol)
- C-H: [CH2]S(=O)CC=[N+]=[N-] + [H]; 421.7
- C-H: CS(=O)C[C]=[N+]=[N-] + [H]; 408.3
- C-C: [CH2]S(C)=O + [CH]=[N+]=[N-]; 362.6
- C-H: CS(=O)[CH]C=[N+]=[N-] + [H]; 351.4
- C-S: [CH3] + [N-]=[N+]=CC[S]=O; 231.1
- C-S: C[S]=O + [CH2]C=[N+]=[N-]; 152.8

### C=CC(OC(=O)CC1CCC1)[N+](=O)[O-]

- C-H: [CH]=CC(OC(=O)CC1CCC1)[N+](=O)[O-] + [H]; 470.8
- C-H: C=[C]C(OC(=O)CC1CCC1)[N+](=O)[O-] + [H]; 466.1
- C-C: [CH]=C + O=C(CC1CCC1)O[CH][N+](=O)[O-]; 422.2
- C-H: C=CC(OC(=O)CC1[CH]CC1)[N+](=O)[O-] + [H]; 420.8
- C-O: C=CC([O])[N+](=O)[O-] + O=[C]CC1CCC1; 420.8
- C-H: C=CC(OC(=O)CC1C[CH]C1)[N+](=O)[O-] + [H]; 420.2
- C-H: C=CC(OC(=O)C[C]1CCC1)[N+](=O)[O-] + [H]; 414.9
- C-C: C=CC(O[C]=O)[N+](=O)[O-] + [CH2]C1CCC1; 405.5
- C-H: C=CC(OC(=O)[CH]C1CCC1)[N+](=O)[O-] + [H]; 389.7
- C-C: [CH2]C(=O)OC(C=C)[N+](=O)[O-] + [CH]1CCC1; 367.2
- C-H: C=C[C](OC(=O)CC1CCC1)[N+](=O)[O-] + [H]; 358.6
- C-O: C=C[CH][N+](=O)[O-] + [O]C(=O)CC1CCC1; 305.7
- C-N: C=C[CH]OC(=O)CC1CCC1 + O=[N+][O-]; 185.6

### NCc1c[nH]c(F)n1

- C-F: NCc1c[nH][c]n1 + [F]; 540.9
- C-H: NCc1[c][nH]c(F)n1 + [H]; 505.8
- C-C: [CH2]N + Fc1n[c]c[nH]1; 431.3
- N-H: [NH]Cc1c[nH]c(F)n1 + [H]; 420.3
- N-H: NCC1=C[N]C(F)=N1 + [H]; 369.2
- C-H: N[CH]c1c[nH]c(F)n1 + [H]; 340.4
- C-N: [NH2] + [CH2]c1c[nH]c(F)n1; 311.0

### NC(=O)CC(=O)C(O)C=O

- N-H: [NH]C(=O)CC(=O)C(O)C=O + [H]; 474.5
- O-H: NC(=O)CC(=O)C([O])C=O + [H]; 459.4
- C-N: [NH2] + O=[C]CC(=O)C(O)C=O; 420.4
- C-H: NC(=O)CC(=O)C(O)[C]=O + [H]; 386.5
- C-H: NC(=O)[CH]C(=O)C(O)C=O + [H]; 383.5
- C-O: NC(=O)CC(=O)[CH]C=O + [OH]; 369.2
- C-C: [CH2]C(N)=O + O=[C]C(O)C=O; 351.2
- C-C: N[C]=O + [CH2]C(=O)C(O)C=O; 340.3
- C-H: NC(=O)CC(=O)[C](O)C=O + [H]; 320.2
- C-C: NC(=O)C[C]=O + O=C[CH]O; 271.3
- C-C: NC(=O)CC(=O)[CH]O + [CH]=O; 264.3

### C1=CC(c2ccco2)C=CO1

- C-H: [c]1ccoc1C1C=COC=C1 + [H]; 501.7
- C-H: [c]1coc(C2C=COC=C2)c1 + [H]; 500.6
- C-H: [c]1ccc(C2C=COC=C2)o1 + [H]; 500.5
- C-H: [C]1=COC=CC1c1ccco1 + [H]; 476.5
- C-H: [C]1=CC(c2ccco2)C=CO1 + [H]; 475.1
- C-C: [CH]1C=COC=C1 + [c]1ccco1; 357.6
- C-H: C1=C[C](c2ccco2)C=CO1 + [H]; 274.0

### CS(=O)(=O)N1C=CCC1

- C-H: CS(=O)(=O)N1[C]=CCC1 + [H]; 495.7
- C-H: CS(=O)(=O)N1C=[C]CC1 + [H]; 492.3
- C-H: [CH2]S(=O)(=O)N1C=CCC1 + [H]; 432.4
- C-H: CS(=O)(=O)N1[CH]CC=C1 + [H]; 384.1
- C-H: CS(=O)(=O)N1C=C[CH]C1 + [H]; 343.1
- C-S: [CH3] + O=[S](=O)N1C=CCC1; 304.6
- N-S: C[S](=O)=O + C1=C[N]CC1; 232.4